Calculated enthalpies of homolysis (isolated molecules, 298.15 K, ±2 kJ/mol)

CN(CBr)C(=O)Cc1ccc(C#N)cc1:

bond	radicals formed	enthalpy of homolysis (kJ/mol)
C-Br	[CH2]N(C)C(=O)Cc1ccc(C#N)cc1 + [Br]	272.0
C-C	CN([C]=O)CBr + [CH2]c1ccc(C#N)cc1	310.6
C-H	CN(CBr)C(=O)[CH]c1ccc(C#N)cc1 + [H]	360.3
C-N	C[N]C(=O)Cc1ccc(C#N)cc1 + [CH2]Br	383.3
C-N	[CH3] + N#Cc1ccc(CC(=O)[N]CBr)cc1	384.7
C-N	C[N]CBr + N#Cc1ccc(C[C]=O)cc1	390.9
C-H	[CH2]N(CBr)C(=O)Cc1ccc(C#N)cc1 + [H]	402.1
C-H	CN([CH]Br)C(=O)Cc1ccc(C#N)cc1 + [H]	406.1
C-C	[CH2]C(=O)N(C)CBr + N#Cc1cc[c]cc1	418.8
C-H	CN(CBr)C(=O)Cc1[c]cc(C#N)cc1 + [H]	474.6
C-H	CN(CBr)C(=O)Cc1c[c]c(C#N)cc1 + [H]	479.2
C-C	CN(CBr)C(=O)Cc1cc[c]cc1 + [C]#N	559.0

CN(CC#N)C(=O)CBr:

bond	radicals formed	enthalpy of homolysis (kJ/mol)
C-Br	[CH2]C(=O)N(C)CC#N + [Br]	270.7
C-N	C[N]C(=O)CBr + [CH2]C#N	331.8
C-C	CN([C]=O)CC#N + [CH2]Br	350.1
C-H	CN([CH]C#N)C(=O)CBr + [H]	354.5
C-N	C[N]CC#N + O=[C]CBr	376.3
C-N	[CH3] + N#CC[N]C(=O)CBr	381.0
C-H	[CH2]N(CC#N)C(=O)CBr + [H]	394.7
C-H	CN(CC#N)C(=O)[CH]Br + [H]	398.2
C-C	[CH2]N(C)C(=O)CBr + [C]#N	457.2